**Bond lengths and angles (calculated, isolated molecules, atoms numbered as in the SMILES, hydrogens last)**

C=CCc1cccc(B(O)O)c1

bond: length (Å)
C1=C2: 1.332
C2-C3: 1.499
C3-C4: 1.512
C4:C5: 1.392
C5:C6: 1.392
C6:C7: 1.388
C7:C8: 1.401
C8-B9: 1.564
B9-O10: 1.367
B9-O11: 1.362
C8:C12: 1.397
C12:C4: 1.394
C1-H13: 1.083
C1-H14: 1.080
C2-H15: 1.085
C3-H16: 1.093
C3-H17: 1.092
C5-H18: 1.083
C6-H19: 1.081
C7-H20: 1.081
O10-H21: 0.957
O11-H22: 0.959
C12-H23: 1.086

angle: value (degrees)
C1-C2-C3: 124.3
C2-C3-C4: 112.6
C3-C4-C5: 121.2
C3-C4-C12: 120.4
C5-C4-C12: 118.4
C4-C5-C6: 120.7
C5-C6-C7: 120.1
C6-C7-C8: 120.7
C7-C8-B9: 120.0
C7-C8-C12: 118.0
B9-C8-C12: 122.0
C8-B9-O10: 124.0
C8-B9-O11: 118.4
O10-B9-O11: 117.6

C=CCc1cccc(CC(=O)O)c1

bond: length (Å)
C1=C2: 1.332
C2-C3: 1.506
C3-C4: 1.502
C4:C5: 1.394
C5:C6: 1.390
C6:C7: 1.390
C7:C8: 1.392
C8-C9: 1.511
C9-C10: 1.507
C10=O11: 1.202
C10-O12: 1.349
C8:C13: 1.394
C13:C4: 1.393
C1-H14: 1.081
C1-H15: 1.080
C2-H16: 1.085
C3-H17: 1.093
C3-H18: 1.093
C5-H19: 1.082
C6-H20: 1.081
C7-H21: 1.082
C9-H22: 1.087
C9-H23: 1.088
O12-H24: 0.966
C13-H25: 1.084

angle: value (degrees)
C1-C2-C3: 125.7
C2-C3-C4: 114.2
C3-C4-C5: 120.8
C3-C4-C13: 120.5
C5-C4-C13: 118.7
C4-C5-C6: 120.6
C5-C6-C7: 120.2
C6-C7-C8: 120.0
C7-C8-C9: 120.8
C7-C8-C13: 119.3
C9-C8-C13: 119.9
C8-C9-C10: 110.0
C9-C10-O11: 125.5
C9-C10-O12: 111.7

C=CCc1cccc(Oc2ccccc2)c1

bond: length (Å)
C1=C2: 1.332
C2-C3: 1.506
C3-C4: 1.503
C4:C5: 1.394
C5:C6: 1.391
C6:C7: 1.390
C7:C8: 1.388
C8-O9: 1.377
O9-C10: 1.377
C10:C11: 1.391
C11:C12: 1.390
C12:C13: 1.391
C13:C14: 1.391
C14:C15: 1.390
C8:C16: 1.390
C16:C4: 1.393
C15:C10: 1.389
C1-H17: 1.082
C1-H18: 1.080
C2-H19: 1.085
C3-H20: 1.093
C3-H21: 1.093
C5-H22: 1.082
C6-H23: 1.081
C7-H24: 1.080
C11-H25: 1.081
C12-H26: 1.081
C13-H27: 1.080
C14-H28: 1.081
C15-H29: 1.080
C16-H30: 1.082

angle: value (degrees)
C1-C2-C3: 125.7
C2-C3-C4: 114.0
C3-C4-C5: 121.0
C3-C4-C16: 119.8
C5-C4-C16: 119.2
C4-C5-C6: 120.3
C5-C6-C7: 120.5
C6-C7-C8: 119.0
C7-C8-O9: 117.2
C7-C8-C16: 120.9
O9-C8-C16: 121.8
C8-O9-C10: 118.1
O9-C10-C11: 122.1
O9-C10-C15: 117.0

C=CCc1cccc(P(C)C)c1

bond: length (Å)
C1=C2: 1.332
C2-C3: 1.506
C3-C4: 1.503
C4:C5: 1.396
C5:C6: 1.388
C6:C7: 1.392
C7:C8: 1.395
C8-P9: 1.832
P9-C10: 1.839
P9-C11: 1.839
C8:C12: 1.398
C12:C4: 1.392
C1-H13: 1.081
C1-H14: 1.080
C2-H15: 1.085
C3-H16: 1.093
C3-H17: 1.093
C5-H18: 1.083
C6-H19: 1.081
C7-H20: 1.082
C10-H21: 1.090
C10-H22: 1.089
C10-H23: 1.090
C11-H24: 1.091
C11-H25: 1.089
C11-H26: 1.090
C12-H27: 1.084

angle: value (degrees)
C1-C2-C3: 125.7
C2-C3-C4: 114.2
C3-C4-C5: 120.8
C3-C4-C12: 120.5
C5-C4-C12: 118.7
C4-C5-C6: 120.6
C5-C6-C7: 120.0
C6-C7-C8: 120.5
C7-C8-P9: 118.1
C7-C8-C12: 118.6
P9-C8-C12: 123.4
C8-P9-C10: 100.6
C8-P9-C11: 100.3
C10-P9-C11: 98.9